**Bond lengths and angles, computed (isolated molecules, atoms numbered as in the SMILES, hydrogens last)**

**CP(C)[C@@H]1[C@@H]2NCN[C@H]2N[C@H]1/C=C/[C@H]1CCCCCSC1**

bond: length (Å)
C1-P2: 1.838
P2-C3: 1.837
P2-C4: 1.848
C4-C5: 1.524
C5-N6: 1.460
N6-C7: 1.501
C7-N8: 1.497
N8-C9: 1.452
C9-N10: 1.441
N10-C11: 1.494
C11-C12: 1.492
C12=C13: 1.333
C13-C14: 1.501
C14-C15: 1.535
C15-C16: 1.540
C16-C17: 1.528
C17-C18: 1.530
C18-C19: 1.532
C19-S20: 1.820
S20-C21: 1.804
C11-C4: 1.582
C21-C14: 1.527
C9-C5: 1.505

angle: value (degrees)
C1-P2-C3: 98.8
C1-P2-C4: 99.5
C3-P2-C4: 98.3
P2-C4-C5: 113.5
P2-C4-C11: 112.2
C5-C4-C11: 100.9
C4-C5-N6: 127.9
C4-C5-C9: 102.7
N6-C5-C9: 102.8
C5-N6-C7: 101.1
N6-C7-N8: 110.0
C7-N8-C9: 101.2
N8-C9-N10: 122.3
N8-C9-C5: 103.3

**CP(C)[C@@H]1[C@@H](CC(=O)c2ncsn2)CSCC[C@@H]1OC(F)(F)F**

bond: length (Å)
C1-P2: 1.838
P2-C3: 1.837
P2-C4: 1.869
C4-C5: 1.546
C5-C6: 1.527
C6-C7: 1.510
C7=O8: 1.209
C7-C9: 1.501
C9:N10: 1.366
N10:C11: 1.304
C11:S12: 1.709
S12:N13: 1.638
C5-C14: 1.528
C14-S15: 1.811
S15-C16: 1.810
C16-C17: 1.527
C17-C18: 1.520
C18-O19: 1.460
O19-C20: 1.330
C20-F21: 1.321
C20-F22: 1.341
C20-F23: 1.346
C18-C4: 1.536
N13:C9: 1.319

angle: value (degrees)
C1-P2-C3: 98.2
C1-P2-C4: 98.9
C3-P2-C4: 99.5
P2-C4-C5: 112.1
P2-C4-C18: 113.5
C5-C4-C18: 113.4
C4-C5-C6: 112.0
C4-C5-C14: 115.2
C6-C5-C14: 110.7
C5-C6-C7: 112.9
C6-C7-O8: 123.2
C6-C7-C9: 116.7
O8-C7-C9: 120.0
C7-C9-N10: 120.6

**CP(C)[C@@H]1[C@@H](CCO)C[C@@H]2CCCC[C@@]21NCc1ncn[nH]1**

bond: length (Å)
C1-P2: 1.836
P2-C3: 1.838
P2-C4: 1.858
C4-C5: 1.537
C5-C6: 1.523
C6-C7: 1.513
C7-O8: 1.425
C5-C9: 1.550
C9-C10: 1.540
C10-C11: 1.528
C11-C12: 1.526
C12-C13: 1.523
C13-C14: 1.524
C14-C15: 1.534
C15-N16: 1.470
N16-C17: 1.459
C17-C18: 1.493
C18:N19: 1.321
N19:C20: 1.362
C20:N21: 1.320
N21:N22: 1.353
C15-C4: 1.551
N22:C18: 1.340
C15-C10: 1.539

angle: value (degrees)
C1-P2-C3: 99.7
C1-P2-C4: 103.9
C3-P2-C4: 102.0
P2-C4-C5: 121.0
P2-C4-C15: 112.1
C5-C4-C15: 104.5
C4-C5-C6: 113.6
C4-C5-C9: 104.5
C6-C5-C9: 113.0
C5-C6-C7: 112.9
C6-C7-O8: 107.4
C5-C9-C10: 107.4
C9-C10-C11: 113.9
C9-C10-C15: 103.8